Computed bond strengths of CC(=O)c1ccno1 (gas phase, 298.15 K, ±1.9 kJ/mol)

| bond | radicals formed | bond dissociation enthalpy (kJ/mol) |
| --- | --- | --- |
| C-C | [CH3] (methyl radical) + O=[C]c1ccno1 | 372 |
| C-C | C[C]=O (acetyl radical) + [c]1ccno1 | 432 |
| C-H | [CH2]C(=O)c1ccno1 + [H] (hydrogen atom) | 401 |
| C-H | CC(=O)c1[c]cno1 + [H] (hydrogen atom) | 513 |
| C-H | CC(=O)c1c[c]no1 + [H] (hydrogen atom) | 492 |